Computed electron affinities of radicals (gas phase, 298.15 K, machine-learned potential, ±2 kJ/mol)

radical: anion, electron affinity (kJ/mol)
- [S]C1C=CNC=C1: [S-]C1C=CNC=C1, 192
- CN(c1cncnc1)C1([O])CNc2cc[nH]c2C1F: CN(c1cncnc1)C1([O-])CNc2cc[nH]c2C1F, 291
- CN(c1cncnc1)C1(O)C[N]c2cc[nH]c2C1F: CN(c1cncnc1)C1(O)C[N-]c2cc[nH]c2C1F, 179
- CN(c1cncnc1)C1(O)CNC2=C([N]C=C2)C1F: CN(c1cncnc1)C1(O)CNc2cc[n-]c2C1F, 227
- N[CH]C(=O)NCCO: N[CH-]C(=O)NCCO, 141
- NCC(=O)[N]CCO: NCC(=O)[N-]CCO, 309
- [CH2]S(=O)(=O)CNC(=O)C(C=O)CCl: [CH2-]S(=O)(=O)CNC(=O)C(C=O)CCl, 273
- CS(=O)(=O)[CH]NC(=O)C(C=O)CCl: CS(=O)(=O)[CH-]NC(=O)C(C=O)CCl, 230
- CS(=O)(=O)C[N]C(=O)C(C=O)CCl: CS(=O)(=O)C[N-]C(=O)C(C=O)CCl, 395
- CS(=O)(=O)CNC(=O)[C](C=O)CCl: CS(=O)(=O)CNC(=O)[C-](C=O)CCl, 360
- N#C[CH]C=NCS: N#C[CH-]C=NCS, 253
- N#CCC=NC[S]: N#CCC=NC[S-], 250
- O=C([CH]c1ccc(F)cc1)SCCl: O=C([CH-]c1ccc(F)cc1)SCCl, 257
- CN(C)[C]1CC(c2ccccc2)OC1=O: CN(C)[C-]1CC(c2ccccc2)OC1=O, 130
- [O]COB(O)N1CCNC1: [O-]COB(O)N1CCNC1, 293
- [O]B(OCO)N1CCNC1: [O-]B(OCO)N1CCNC1, 337
- OCOB(O)N1CC[N]C1: OCOB(O)N1CC[N-]C1, 116
- O=[N+]([O-])C1=N[N]C(C(F)(F)F)=C1: O=[N+]([O-])c1cc(C(F)(F)F)[n-]n1, 460
- [CH2]S(=O)(=O)c1cc2cccc(CC)c2[nH]1: [CH2-]S(=O)(=O)c1cc2cccc(CC)c2[nH]1, 248
- CCc1cccc2c1[N]C(S(C)(=O)=O)=C2: CCc1cccc2cc(S(C)(=O)=O)[n-]c12, 310
- [O]Cc1cc(F)n[nH]1: [O-]Cc1cc(F)n[nH]1, 268
- OCC1=CC(F)=N[N]1: OCc1cc(F)n[n-]1, 324
- [C]#CCCC(Br)c1ccccc1: [C-]#CCCC(Br)c1ccccc1, 317